## Computed heats of reaction (gas phase, 298.15 K, from a machine-learned potential, ±3 kJ/mol)

reaction,type,heat of reaction (kJ/mol),Gibbs energy of reaction (kJ/mol)
O=Cc1ccc(Br)s1 + water (O) ⇌ OC(O)c1ccc(Br)s1,hydration of the carbonyl group,-11,36
O=Cc1ccc(Br)s1 + nitric acid (O[N+](=O)[O-]) ⇌ O=Cc1cc([N+](=O)[O-])c(Br)s1 + water (O),nitration of the aromatic ring with nitric acid,-98,-92
O=Cc1ccc(Br)s1 + hydrogen chloride (Cl) ⇌ O=Cc1ccc(Cl)s1 + hydrogen bromide (Br),exchange of bromine for chlorine,7,7
O=Cc1ccc(Br)s1 + nitric acid (O[N+](=O)[O-]) ⇌ O=Cc1sc(Br)cc1[N+](=O)[O-] + water (O),nitration of the aromatic ring with nitric acid,-100,-94
O=Cc1ccc(Br)s1 + hydrogen peroxide (OO) ⇌ O=C(O)c1ccc(Br)s1 + water (O),oxidation of the C(=O)-H group with hydrogen peroxide,-361,-355
O=Cc1ccc(Br)s1 + hydrogen cyanide (C#N) ⇌ N#CC(O)c1ccc(Br)s1,addition of hydrogen cyanide to the carbonyl group,-25,20
O=Cc1ccc(Br)s1 + hydrogen ([H][H]) ⇌ OCc1ccc(Br)s1,hydrogenation of the C=O bond,-57,-23
O=Cc1ccc(Br)s1 + methylamine (CN) ⇌ CN=Cc1ccc(Br)s1 + water (O),imine formation with methylamine,-16,-12
ClCC#CCC1CC1 + chlorine (ClCl) ⇌ ClCC#CC(Cl)C1CC1 + hydrogen chloride (Cl),chlorination of a saturated carbon,-115,-112
ClCC#CCC1CC1 + hydrogen ([H][H]) ⇌ CC(C)CC#CCCl,opening of the three-membered ring with hydrogen,-161,-128
ClCC#CCC1CC1 + methane (C) ⇌ CC#CCCl + methylcyclopropane (CC1CC1),exchange of groups with methane,10,-1
ClCC#CCC1CC1 + water (O) ⇌ OCC#CCC1CC1 + hydrogen chloride (Cl),exchange of chlorine for hydroxyl,22,22
ClCC#CCC1CC1 + chlorine (ClCl) ⇌ ClCC#CCC1(Cl)CC1 + hydrogen chloride (Cl),chlorination of a saturated carbon,-125,-122
ClCC#CCC1CC1 + hydrogen ([H][H]) ⇌ ClCC=CCC1CC1,hydrogenation of the C#C bond to C=C,-175,-137
ClCC#CCC1CC1 + methane (C) ⇌ propargylcyclopropane (C#CCC1CC1) + chloroethane (CCCl),exchange of groups with methane,10,5
ClCC#CCC1CC1 + hydrogen ([H][H]) ⇌ CCCCC#CCCl,opening of the three-membered ring with hydrogen,-153,-121
CC(=O)OCCB(O)O + chlorine (ClCl) ⇌ CC(=O)OCC(Cl)B(O)O + hydrogen chloride (Cl),chlorination of a saturated carbon,-115,-115
CC(=O)OCCB(O)O + water (O) ⇌ acetic acid (CC(=O)O) + OCCB(O)O,hydrolysis of the C(=O)-O bond,13,6
CC(=O)OCCB(O)O + chlorine (ClCl) ⇌ O=C(CCl)OCCB(O)O + hydrogen chloride (Cl),chlorination of a saturated carbon,-98,-96
CC(=O)OCCB(O)O + methane (C) ⇌ ethane (CC) + O=COCCB(O)O,exchange of groups with methane,44,41